## Conformers of O=C(Oc1ccccc1)n1cncn1 (calculated, gas phase, atoms numbered as in the SMILES, hydrogens last, ±0.1 kcal/mol)

conformer	shape	energy above the lowest (kcal/mol)
1	O1-C2-O3-C4 0°; C2-O3-C4-C5 -60°; O1-C2-N10-C11 1°	0.00
2	O1-C2-O3-C4 -2°; C2-O3-C4-C5 122°; O1-C2-N10-C11 -180°	0.98
3	O1-C2-O3-C4 0°; C2-O3-C4-C5 107°; O1-C2-N10-C11 179°	1.05